Enthalpies of isomers, calculated (gas phase, 298.15 K)

C18H27NO3 (±0.3 kcal/mol)

isomer	ΔH relative to the lowest isomer listed (kcal/mol)
C#C[C@H]1C[C@@H](COC2(C=C)CCCCCC2)C[C@@H]([N+](=O)[O-])C1	0.0
C#C[C@H]1C[C@@H](COC2(C=C)CCCCCC2)C[C@H]([N+](=O)[O-])C1	0.4
C#C[C@H]1C[C@H](COC2(C=C)CCCCCC2)C[C@H]([N+](=O)[O-])C1	1.0
C#C[C@H]1C[C@H](COC2(C=C)CCCCCC2)C[C@@H]([N+](=O)[O-])C1	3.4

C9H7BrF3NO2 (±0.7 kcal/mol)

isomer	ΔH relative to the lowest isomer listed (kcal/mol)
O=C(O)[C@H](NBr)c1ccc(C(F)(F)F)cc1	0.0
O=C[C@](Br)(NO)c1cccc(C(F)(F)F)c1	34.2
O=[N+]([O-])c1ccc([C@H](Br)CC(F)(F)F)cc1	48.4
O=[N+]([O-])[C@H](Br)Cc1ccc(C(F)(F)F)cc1	52.7

C11H16O3 (±0.2 kcal/mol)

isomer	ΔH relative to the lowest isomer listed (kcal/mol)
C=C[C@H](OC/C=C/CC(=O)O)C1CC1	0.0
C=C[C@H](OC/C=C\CC(=O)O)C1CC1	0.4

C14H15N3 (±0.3 kcal/mol)

isomer	ΔH relative to the lowest isomer listed (kcal/mol)
Nc1ccc([C@H]2N[C@@H]2c2ccc(N)cc2)cc1	0.0
Nc1ccc([C@@H]2N[C@@H]2c2ccc(N)cc2)cc1	2.4

C10H14F2N2O6S2 (±0.3 kcal/mol)

isomer	ΔH relative to the lowest isomer listed (kcal/mol)
CS(=O)(=O)[C@]1(C(=O)CNO)CS[C@]2(F)[C@H](F)N[C@@H](C(=O)O)[C@H]21	0.0
CS(=O)(=O)[C@]1(C(=O)CNO)CS[C@]2(F)[C@@H]1[C@H](C(=O)O)N[C@H]2F	1.1
CS(=O)(=O)[C@]1(C(=O)CNO)CS[C@]2(F)[C@@H](F)N[C@@H](C(=O)O)[C@H]21	4.3
CS(=O)(=O)[C@]1(C(=O)CNO)CS[C@]2(F)[C@@H]1[C@@H](C(=O)O)N[C@H]2F	7.2

C9H17FN2OS (±0.2 kcal/mol)

isomer	ΔH relative to the lowest isomer listed (kcal/mol)
C[C@]12SNC[C@H]1C[C@H](CN)[C@@]2(F)CO	0.0
C[C@]12SNC[C@H]1C[C@@H](CN)[C@]2(F)CO	4.0
C[C@]12SNC[C@H]1C[C@H](CN)[C@]2(F)CO	6.0
C[C@]12SNC[C@@H]1C[C@H](CN)[C@]2(F)CO	17.6

C9H10ClN (±0.5 kcal/mol)

isomer	ΔH relative to the lowest isomer listed (kcal/mol)
CCC(=N)c1ccc(Cl)cc1	0.0
N=C(CCl)Cc1ccccc1	1.8
Cc1ccc([C@H]2N[C@@H]2Cl)cc1	17.7
ClC[C@H]1N[C@H]1c1ccccc1	18.5
C[C@H]1CN1c1ccc(Cl)cc1	21.5
ClC[N@]1C[C@H]1c1ccccc1	22.3
C[N@]1C[C@H]1c1ccc(Cl)cc1	24.5
Cl[N@]1C[C@@H]1Cc1ccccc1	43.0

C12H11NO2 (±0.2 kcal/mol)

isomer	ΔH relative to the lowest isomer listed (kcal/mol)
C/C(O)=C/C(=O)Cc1ccc(C#N)cc1	0.0
C/C(O)=C\C(=O)Cc1ccc(C#N)cc1	9.9